Enthalpies of isomers (calculated, isolated molecules, 298.15 K):

C13H21NO (±0.011 eV):

isomer,ΔH relative to the lowest isomer listed (eV)
O=C[C@H]1CC[C@H]2N[C@@H]3CCC[C@H]3C[C@@H]2C1,0.317
O=C[C@H]1CC[C@@H]2N[C@H]3CCC[C@@H]3C[C@H]2C1,0.310
O=C[C@H]1CC[C@H]2N[C@H]3CCC[C@@H]3C[C@H]2C1,0.102
O=C[C@H]1CC[C@H]2N[C@H]3CCC[C@H]3C[C@@H]2C1,0.000

C16H19BN3O3P (±0.015 eV):

isomer,ΔH relative to the lowest isomer listed (eV)
CP(C)/C(N)=C\c1cc(B(O)OC(=O)Nc2ccccc2)ccn1,0.289
CP(C)/C(N)=C/c1cc(B(O)OC(=O)Nc2ccccc2)ccn1,0.000

C12H11ClN2O (±0.03 eV):

isomer,ΔH relative to the lowest isomer listed (eV)
COCc1ccnc(-c2ccc(Cl)cc2)n1,0.767
COc1ccc(-c2ccnc(CCl)n2)cc1,0.714
CC(=O)Cc1cc(-c2ccc(Cl)cc2)n[nH]1,0.552
Cc1cc(C(=O)Nc2cc[nH]c2)ccc1Cl,0.000

C9H10O3S (±0.01 eV):

isomer,ΔH relative to the lowest isomer listed (eV)
CS/C=C\C(=O)OCc1ccco1,0.002
CS/C=C/C(=O)OCc1ccco1,0.000

C8H15NO2 (±0.009 eV):

isomer,ΔH relative to the lowest isomer listed (eV)
CC(=O)[C@H]1CCC[C@H](CN)O1,0.003
CC(=O)[C@H]1CCC[C@@H](CN)O1,0.000

C9H16FN (±0.009 eV):

isomer,ΔH relative to the lowest isomer listed (eV)
C=C[C@H](F)C[C@H](C=C)N(C)C,0.038
C=C[C@H](F)C[C@@H](C=C)N(C)C,0.000

C8H10F6O (±0.03 eV):

isomer,ΔH relative to the lowest isomer listed (eV)
FC(F)(F)O[C@H]1CCC[C@H](C(F)(F)F)C1,0.004
FC(F)(F)O[C@@H]1CC[C@@H](C(F)(F)F)CC1,0.000

C7H7NO (±0.008 eV):

isomer,ΔH relative to the lowest isomer listed (eV)
O/N=C\c1ccccc1,0.096
O/N=C/c1ccccc1,0.000